## Computed conformers of C=C[C@@H](N/C=C\C(C)=O)OC (gas phase, atoms numbered as in the SMILES, hydrogens last, ±0.4 kJ/mol)

{"conformer": "1", "shape": "C1-C2-C3-N4 16°; C2-C3-N4-C5 -134°; C3-N4-C5-C6 -176°; C5-C6-C7-C8 -178°; C2-C3-O10-C11 173°; hydrogen bond N4-H···O9 1.92 Å", "delta_e_kj_per_mol": 0.00}
{"conformer": "2", "shape": "C1-C2-C3-N4 18°; C2-C3-N4-C5 65°; C3-N4-C5-C6 172°; C5-C6-C7-C8 -179°; C2-C3-O10-C11 171°; hydrogen bond N4-H···O9 1.90 Å", "delta_e_kj_per_mol": 1.00}
{"conformer": "3", "shape": "C1-C2-C3-N4 14°; C2-C3-N4-C5 -163°; C3-N4-C5-C6 -167°; C5-C6-C7-C8 178°; C2-C3-O10-C11 -66°; hydrogen bond N4-H···O9 1.89 Å", "delta_e_kj_per_mol": 2.10}
{"conformer": "4", "shape": "C1-C2-C3-N4 117°; C2-C3-N4-C5 -134°; C3-N4-C5-C6 -178°; C5-C6-C7-C8 -179°; C2-C3-O10-C11 174°; hydrogen bond N4-H···O9 1.90 Å", "delta_e_kj_per_mol": 3.83}
{"conformer": "5", "shape": "C1-C2-C3-N4 -144°; C2-C3-N4-C5 -165°; C3-N4-C5-C6 -165°; C5-C6-C7-C8 178°; C2-C3-O10-C11 -75°; hydrogen bond N4-H···O9 1.91 Å", "delta_e_kj_per_mol": 5.74}